Computed tautomeric equilibria (isolated molecules, 298.15 K, ±0.4 kcal/mol)

| tautomer A | tautomer B | ΔH (A to B) (kcal/mol) | ΔG (A to B) (kcal/mol) |
| --- | --- | --- | --- |
| C=CCC=NCC(C)=O | C=CCC=NCC(=C)O | 10.0 | 10.9 |
| C=CCC=NCC(C)=O | C=CCC=NC=C(C)O | 1.0 | 1.8 |
| C=CCN=CCC(=O)OC | C=CCNC=CC(=O)OC | -6.8 | -5.8 |
| C=CCN=CCC(N)=O | C=CCN=CC=C(N)O | 6.4 | 7.3 |
| C=CCN=CCC(N)=O | C=CCNC=CC(=N)O | 11.2 | 11.3 |
| C=CCN=CCC(N)=O | C=CCNC=CC(N)=O | -3.6 | -3.7 |
| C=CCN=CCC(N)=O | C=CCN=CCC(=N)O | 11.9 | 12.3 |
| C=CCN=CCNC(C)=O | C=CCN=CCN=C(C)O | 13.1 | 14.4 |
| C=CCN=CCNC(C)=O | C=CCN=CCNC(=C)O | 25.3 | 25.9 |
| C=CCN=CCOC(C)=O | C=CCN=CCOC(=C)O | 26.7 | 26.5 |
| CC(=O)CC=NCC#N | C=C(O)CC=NCC#N | 11.5 | 12.6 |
| CC(=O)CC=NCC#N | C=C(O)C=CNCC#N | 10.6 | 11.8 |
| CC(=O)CC=NCC#N | CC(O)=CC=NCC#N | -3.1 | -1.6 |
| CC(=O)CC=NCC#N | CC(=O)C=CNCC#N | -5.6 | -5.1 |
| CC(=O)CC=NCCO | C=C(O)CC=NCCO | 9.5 | 10.8 |
| CC(=O)CC=NCCO | CC(O)=CC=NCCO | -2.6 | -1.5 |
| CC(=O)CC=NCCO | CC(=O)C=CNCCO | -6.5 | -6.3 |
| CC(=O)CC=NCCO | C=C(O)C=CNCCO | 11.2 | 12.1 |
| CC(=O)CC=NCCl | C=C(O)C=CNCCl | 7.1 | 8.4 |
| CC(=O)CC=NCCl | C=C(O)CC=NCCl | 10.5 | 11.7 |
| CC(=O)CC=NCCl | CC(O)=CC=NCCl | -4.0 | -2.5 |
| CC(=O)CC=NCCl | CC(=O)C=CNCCl | -9.8 | -8.9 |